# Geometry of Fc1ccc(-c2ncccn2)cc1, C10H7FN2, computed (isolated molecules, Å, at the energy minimum)

20
Fc1ccc(-c2ncccn2)cc1
C -2.3729 -2.3525 0.0229
H -0.2344 -0.8293 -2.0847
H 2.0752 2.6581 2.0760
C -1.7340 -2.0618 -1.1691
C -1.0880 -0.7203 1.1877
N 1.2358 0.8865 -1.1764
H -2.0043 -2.5977 -2.0663
N 0.9050 1.2441 1.1550
C 2.5458 2.5085 -0.0231
F -3.3204 -3.3029 0.0332
H 2.6682 2.0161 -2.1187
C 2.1847 1.8193 -1.1706
C -2.0707 -1.6998 1.2046
C 0.6321 0.6357 -0.0070
H -2.5971 -1.9612 2.1100
C -0.4208 -0.4032 0.0026
C 1.8586 2.1721 1.1331
C -0.7536 -1.0800 -1.1726
H 3.3178 3.2618 -0.0290
H -0.8269 -0.1934 2.0925

Rotational constants (GHz): 2.961, 0.411, 0.361